Enthalpies of homolysis of CN(C)C(=S)CCc1ccccc1 (computed, isolated molecules, 298.15 K, machine-learned potential, ±0.02 eV)

bond	radicals formed	enthalpy of homolysis (eV)
C-N	[CH3] + C[N]C(=S)CCc1ccccc1	3.423
C-N	C[N]C + S=[C]CCc1ccccc1	3.985
C-C	CN(C)[C]=S + [CH2]Cc1ccccc1	3.628
C-C	[CH2]C(=S)N(C)C + [CH2]c1ccccc1	3.067
C-C	[CH2]CC(=S)N(C)C + [c]1ccccc1	4.559
C-H	[CH2]N(C)C(=S)CCc1ccccc1 + [H]	3.959
C-H	CN(C)C(=S)[CH]Cc1ccccc1 + [H]	3.974
C-H	CN(C)C(=S)C[CH]c1ccccc1 + [H]	3.890
C-H	CN(C)C(=S)CCc1[c]cccc1 + [H]	4.873
C-H	CN(C)C(=S)CCc1c[c]ccc1 + [H]	4.877
C-H	CN(C)C(=S)CCc1cc[c]cc1 + [H]	4.893